## Computed heats of reaction (gas phase, 298.15 K, ±0.6 kcal/mol)

reaction,ΔH (kcal/mol)
CC(=O)n1nnnc1NN + [H][H] ⇌ CC(O)n1nnnc1NN,-8.4